**Conformers of C1CC[C@@H]2CS[C@@H]3NCN[C@H]3[C@H]2CC1, calculated (isolated molecules, atoms numbered as in the SMILES, hydrogens last, ±0.004 eV)**

conformer	shape	energy above the lowest (eV)
1	differs in other angles	0.000
2	differs in other angles	0.043
3	differs in other angles	0.094
4	differs in other angles	0.144
5	differs in other angles	0.173